Electron affinities of radicals (computed, isolated molecules, 298.15 K, machine-learned potential, ±0.02 eV)

| radical | anion | electron affinity (eV) |
| --- | --- | --- |
| [CH2]C(=O)NC1COC(=O)C1 | [CH2-]C(=O)NC1COC(=O)C1 | 2.061 |
| CC(=O)[N]C1COC(=O)C1 | CC(=O)[N-]C1COC(=O)C1 | 3.332 |
| CC(=O)NC1[CH]C(=O)OC1 | CC(=O)NC1[CH-]C(=O)OC1 | 2.397 |
| CC(C)(C)COC(=O)[C](O)CN | CC(C)(C)COC(=O)[C-](O)CN | 1.367 |
| CC(C)(C)COC(=O)C([O])CN | CC(C)(C)COC(=O)C([O-])CN | 2.650 |
| CC(C)(C)COC(=O)C(O)C[NH] | CC(C)(C)COC(=O)C(O)C[NH-] | 1.626 |